A relaxed molecule: calculated positions (Å); atoms in the order of the SMILES, hydrogens last

CP(C)[C@H](CC=O)CCF

C1: at (1.994, -0.863, 1.648)
P2: at (1.310, 0.716, 0.999)
C3: at (0.264, 1.146, 2.449)
C4: at (0.012, 0.029, -0.137)
C5: at (0.680, -0.599, -1.359)
C6: at (-0.114, -1.712, -1.993)
O7: at (-1.032, -2.286, -1.459)
C8: at (-0.984, 1.128, -0.516)
C9: at (-2.094, 0.706, -1.454)
F10: at (-1.586, 0.494, -2.738)
H11: at (2.641, -0.640, 2.495)
H12: at (1.203, -1.541, 1.975)
H13: at (2.602, -1.363, 0.895)
H14: at (0.913, 1.295, 3.312)
H15: at (-0.273, 2.076, 2.277)
H16: at (-0.451, 0.353, 2.681)
H17: at (-0.523, -0.761, 0.401)
H18: at (1.645, -1.052, -1.102)
H19: at (0.901, 0.149, -2.123)
H20: at (0.224, -2.017, -2.998)
H21: at (-0.455, 1.973, -0.967)
H22: at (-1.467, 1.505, 0.388)
H23: at (-2.560, -0.224, -1.136)
H24: at (-2.846, 1.488, -1.541)